Geometry, calculated (isolated molecules, Å, at the energy minimum)

19
C9H7NOS
C 0.282 -1.419 -1.285
H 0.387 -1.386 3.899
H 0.592 -2.059 1.353
C -0.465 -0.246 -0.614
H 1.241 1.177 -0.707
C -0.013 1.604 -2.343
S -1.100 1.088 1.758
C 0.016 -0.787 3.082
H 1.846 -0.717 -2.618
C 0.137 -1.147 1.711
C -0.629 0.402 3.255
H -0.918 3.063 -3.824
H -1.473 -0.130 -1.007
C 0.554 0.668 -1.382
H -0.856 0.910 4.177
O 0.204 -2.616 -1.246
C -0.494 2.379 -3.130
C -0.420 -0.223 0.871
N 1.110 -0.560 -1.951
SMILES: C#C[C@@H]1NC(=O)[C@H]1c1cccs1